# Bond dissociation enthalpies of CC(C)COC(=O)C(O)O, computed (isolated molecules, 298.15 K, some bonds left out, ±0.02 eV)

bond: radicals formed, bond dissociation enthalpy (eV)
C-H: CC(C)COC(=O)[C](O)O + hydrogen atom ([H]), 3.597
C-O: CC(C)COC(=O)[CH]O + hydroxyl radical ([OH]), 3.692
C-C: isopropyl radical (C[CH]C) + [CH2]OC(=O)C(O)O, 3.885
C-C: methyl radical ([CH3]) + C[CH]COC(=O)C(O)O, 3.891
C-C: CC(C)CO[C]=O + O[CH]O, 3.932
C-H: C[C](C)COC(=O)C(O)O + hydrogen atom ([H]), 4.234
C-H: CC(C)[CH]OC(=O)C(O)O + hydrogen atom ([H]), 4.301
C-O: CC(C)C[O] + O=[C]C(O)O, 4.417
C-H: [CH2]C(C)COC(=O)C(O)O + hydrogen atom ([H]), 4.430
O-H: CC(C)COC(=O)C([O])O + hydrogen atom ([H]), 4.634